**Vibrations, calculated (isolated molecules, harmonic)**

O=P(O)(O)O/C=C/CCl, C3H6ClO4P

Frequencies (harmonic, cm-1): 32, 42, 91, 99, 143, 218, 265, 291, 304, 384, 402, 416, 470, 511, 543, 727, 837, 869, 911, 943, 960, 968, 1050, 1065, 1106, 1178, 1208, 1277, 1316, 1337, 1368, 1495, 1729, 3093, 3154, 3193, 3200, 3851, 3853
Zero-point energy: 64.2 kcal/mol
Entropy at 298.15 K (vibrations below 60 cm^-1 counted as 60): 433.7 J/(mol K)
Rotational constants (GHz): 3.539, 0.395, 0.392

O=P(O)(O)O/C=C\CCl, C3H6ClO4P

Frequencies (harmonic, cm-1): 38, 76, 91, 129, 195, 231, 266, 323, 373, 412, 437, 464, 473, 541, 630, 703, 794, 844, 924, 941, 957, 978, 1035, 1055, 1090, 1123, 1212, 1265, 1296, 1358, 1412, 1495, 1706, 3118, 3184, 3205, 3226, 3706, 3856
Zero-point energy: 64.6 kcal/mol
Entropy at 298.15 K (vibrations below 60 cm^-1 counted as 60): 419.7 J/(mol K)
Rotational constants (GHz): 2.163, 0.757, 0.657

NS(=O)(=O)CCOc1ccccc1, C8H11NO3S

Frequencies (harmonic, cm-1): 33, 43, 69, 103, 168, 218, 245, 251, 311, 336, 418, 424, 442, 472, 495, 514, 543, 616, 622, 638, 702, 757, 766, 792, 831, 864, 901, 919, 978, 998, 1001, 1016, 1045, 1060, 1096, 1106, 1122, 1172, 1193, 1197, 1219, 1274, 1276, 1330, 1342, 1360, 1415, 1434, 1447, 1493, 1516, 1536, 1602, 1640, 1653, 3030, 3075, 3090, 3140, 3186, 3193, 3202, 3213, 3223, 3526, 3643
Zero-point energy: 119.4 kcal/mol
Entropy at 298.15 K (vibrations below 60 cm^-1 counted as 60): 459.0 J/(mol K)
Rotational constants (GHz): 2.113, 0.318, 0.301

C=CC[N@]1C[C@H]1c1ccccc1, C11H13N

Frequencies (harmonic, cm-1): 35, 65, 91, 139, 178, 206, 289, 326, 388, 411, 421, 534, 564, 572, 617, 626, 710, 759, 778, 840, 862, 918, 931, 934, 947, 970, 990, 1006, 1015, 1018, 1034, 1049, 1056, 1075, 1096, 1114, 1126, 1172, 1186, 1195, 1244, 1258, 1295, 1322, 1329, 1353, 1395, 1430, 1453, 1487, 1489, 1512, 1536, 1632, 1656, 1695, 2936, 3048, 3106, 3123, 3150, 3161, 3170, 3181, 3190, 3198, 3206, 3207, 3248
Zero-point energy: 133.3 kcal/mol
Entropy at 298.15 K (vibrations below 60 cm^-1 counted as 60): 428.8 J/(mol K)
Rotational constants (GHz): 1.865, 0.564, 0.523

CC(=O)OCO/C=C\[SiH3], C5H10O3Si

Frequencies (harmonic, cm-1): 22, 35, 70, 81, 96, 110, 127, 258, 343, 370, 394, 502, 584, 617, 660, 679, 688, 744, 793, 858, 946, 961, 966, 969, 993, 997, 1056, 1074, 1157, 1174, 1235, 1286, 1352, 1395, 1410, 1452, 1480, 1487, 1514, 1663, 1809, 2249, 2252, 2253, 3068, 3091, 3144, 3173, 3182, 3185, 3195
Zero-point energy: 90.4 kcal/mol
Entropy at 298.15 K (vibrations below 60 cm^-1 counted as 60): 447.3 J/(mol K)
Rotational constants (GHz): 2.889, 0.596, 0.589

OCC/N=C\CCc1ccccc1, C11H15NO

Frequencies (harmonic, cm-1): 31, 44, 59, 71, 108, 140, 210, 244, 287, 335, 354, 411, 471, 498, 506, 540, 564, 628, 632, 711, 766, 774, 816, 858, 868, 895, 923, 927, 987, 989, 1006, 1015, 1020, 1032, 1050, 1066, 1106, 1112, 1118, 1173, 1198, 1200, 1222, 1232, 1237, 1270, 1326, 1346, 1367, 1367, 1377, 1383, 1422, 1442, 1472, 1488, 1494, 1498, 1517, 1534, 1632, 1654, 1720, 3013, 3027, 3041, 3048, 3077, 3085, 3091, 3103, 3114, 3165, 3174, 3187, 3196, 3208, 3778
Zero-point energy: 151.6 kcal/mol
Entropy at 298.15 K (vibrations below 60 cm^-1 counted as 60): 468.7 J/(mol K)
Rotational constants (GHz): 0.994, 0.641, 0.465